# Calculated reaction enthalpies from bond strengths (gas phase, 298.15 K, bond dissociation enthalpies in kJ/mol, ±2 kJ/mol)

CN=C(CN)Cc1cccs1 + [H][H] → CN=CCN + Cc1cccs1: ΔH -33.4 kJ/mol
  broken: C-C in CN=C(CN)Cc1cccs1 300.1, H-H in [H][H] 435.4
  formed: C-H in CN=CCN 404.9, C-H in Cc1cccs1 364.0

CC(=O)C(C)CCl + OO → CC(=O)C(C)C(O)Cl + O: ΔH -290.8 kJ/mol
  broken: C-H in CC(=O)C(C)CCl 409.7, O-O in OO 209.5
  formed: C-O in CC(=O)C(C)C(O)Cl 413.6, H-O in O 496.4

O=C(C[N+](=O)[O-])NCO + O → OO + CNC(=O)C[N+](=O)[O-]: ΔH 280.0 kJ/mol
  broken: O-C in O=C(C[N+](=O)[O-])NCO 387.0, O-H in O 496.4
  formed: O-O in OO 209.5, C-H in CNC(=O)C[N+](=O)[O-] 393.9

N#CCN1C=CC=CC1 + CCl → CCC#N + ClN1C=CC=CC1: ΔH 72.7 kJ/mol
  broken: C-N in N#CCN1C=CC=CC1 218.3, C-Cl in CCl 349.7
  formed: C-C in CCC#N 350.1, N-Cl in ClN1C=CC=CC1 145.2

C1=C(C2CC2)C1 + N → NC1=CC1 + C1CC1: ΔH 28.2 kJ/mol
  broken: C-C in C1=C(C2CC2)C1 462.9, N-H in N 448.6
  formed: C-N in NC1=CC1 428.6, C-H in C1CC1 454.7